Isomers of C12H15F3Si (calculated, isolated molecules, 298.15 K, from a machine-learned potential, ±3 kJ/mol):

isomer	enthalpy above the lowest of these (kJ/mol)
C[Si](C)(C)/C=C/c1ccc(C(F)(F)F)cc1	0.0
FC(F)(F)c1ccc([C@H]2CC[C@@H]([SiH3])C2)cc1	83.8